Bond lengths and angles of C=C/C=C(/C(=O)C1CCC1)C(F)(F)F, calculated (isolated molecules, atoms numbered as in the SMILES, hydrogens last)

| bond | length (Å) |
| --- | --- |
| C1=C2 | 1.341 |
| C2-C3 | 1.450 |
| C3=C4 | 1.347 |
| C4-C5 | 1.511 |
| C5=O6 | 1.215 |
| C5-C7 | 1.505 |
| C7-C8 | 1.559 |
| C8-C9 | 1.542 |
| C9-C10 | 1.543 |
| C4-C11 | 1.499 |
| C11-F12 | 1.342 |
| C11-F13 | 1.344 |
| C11-F14 | 1.335 |
| C10-C7 | 1.543 |
| C1-H15 | 1.080 |
| C1-H16 | 1.082 |
| C2-H17 | 1.077 |
| C3-H18 | 1.086 |
| C7-H19 | 1.087 |
| C8-H20 | 1.086 |
| C8-H21 | 1.089 |
| C9-H22 | 1.087 |
| C9-H23 | 1.089 |
| C10-H24 | 1.087 |
| C10-H25 | 1.087 |

| angle | value (degrees) |
| --- | --- |
| C1-C2-C3 | 119.9 |
| C2-C3-C4 | 131.3 |
| C3-C4-C5 | 116.8 |
| C3-C4-C11 | 124.5 |
| C5-C4-C11 | 118.7 |
| C4-C5-O6 | 119.0 |
| C4-C5-C7 | 120.7 |
| O6-C5-C7 | 120.3 |
| C5-C7-C8 | 115.8 |
| C5-C7-C10 | 117.1 |
| C8-C7-C10 | 87.8 |
| C7-C8-C9 | 88.1 |
| C8-C9-C10 | 88.4 |
| C9-C10-C7 | 88.7 |